Effects of one substituent (calculated, isolated molecules, 298.15 K, ±0.5 kcal/mol)

Bond dissociation enthalpy:

substituent: molecule; product; bond dissociation enthalpy (kcal/mol)
cyclopropyl: CCC(N)CC1CC1; CCC([NH])CC1CC1 + [H]; 100.2
vinyl: C=CCC(N)CC; C=CCC([NH])CC + [H]; 100.5
phenyl: CCC(N)Cc1ccccc1; CCC([NH])Cc1ccccc1 + [H]; 100.9
chloro: CCC(N)CCl; CCC([NH])CCl + [H]; 101.2
bromo: CCC(N)CBr; CCC([NH])CBr + [H]; 101.2

Deprotonation enthalpy:

substituent: molecule; product; deprotonation enthalpy (kcal/mol)
carbamoyl: NC(=O)CC(O)CS; NC(=O)CC([O-])CS; 350.8
methylsulfonyl: CS(=O)(=O)CC(O)CS; CS(=O)(=O)CC([O-])CS; 351.0
hydroxymethyl: OCCC(O)CS; [O-]C(CS)CCO; 354.4
acetamido: CC(=O)NCC(O)CS; CC(=O)NCC([O-])CS; 355.1
formyl: O=CCC(O)CS; O=CCC([O-])CS; 360.5

nitro: O=C(CCc1ccccc1)NC[N+](=O)[O-]; O=C(CCc1ccccc1)N[CH-][N+](=O)[O-]; 344.3
formyl: O=CCNC(=O)CCc1ccccc1; O=C[CH-]NC(=O)CCc1ccccc1; 349.2
acetyl: CC(=O)CNC(=O)CCc1ccccc1; CC(=O)[CH-]NC(=O)CCc1ccccc1; 350.5
methylsulfonyl: CS(=O)(=O)CNC(=O)CCc1ccccc1; CS(=O)(=O)[CH-]NC(=O)CCc1ccccc1; 361.0
carbamoyl: NC(=O)CNC(=O)CCc1ccccc1; NC(=O)[CH-]NC(=O)CCc1ccccc1; 362.2